## Isomers, computed (isolated molecules, 298.15 K)

### C8H11N5O3 (±1.1 kJ/mol)

isomer: relative enthalpy (kJ/mol)
- O/N=C\[C@]1(/N=C\c2nnno2)CCCOC1: 32.5
- O/N=C/[C@]1(/N=C\c2nnno2)CCCOC1: 24.5
- O/N=C\[C@]1(/N=C/c2nnno2)CCCOC1: 7.7
- O/N=C/[C@]1(/N=C/c2nnno2)CCCOC1: 0.0

### C7H13NO (±0.8 kJ/mol)

- N[C@H]1CC[C@@H]([C@H]2CO2)C1: 2.9
- N[C@H]1CC[C@@H]([C@@H]2CO2)C1: 2.6
- N[C@H]1CC[C@H]([C@@H]2CO2)C1: 0.5
- N[C@H]1CC[C@H]([C@H]2CO2)C1: 0.0

### C6H6F3NO3 (±1 kJ/mol)

- O=C(C[C@H]1CO1)/N=C\OC(F)(F)F: 6.6
- O=C(C[C@H]1CO1)/N=C/OC(F)(F)F: 0.0

### C9H15NO3 (±1 kJ/mol)

- CC(C)[C@H]1CCC(=O)[C@@H]([N+](=O)[O-])C1: 0.1
- CC(C)[C@H]1CCC(=O)[C@H]([N+](=O)[O-])C1: 0.0

### C9H10O2 (±0.9 kJ/mol)

- c1coc([C@H]2C[C@H]2[C@@H]2CO2)c1: 7.8
- c1coc([C@H]2C[C@H]2[C@H]2CO2)c1: 7.3
- c1coc([C@H]2C[C@@H]2[C@H]2CO2)c1: 0.2
- c1coc([C@H]2C[C@@H]2[C@@H]2CO2)c1: 0.0

### C9H11NOS (±2 kJ/mol)

- CS[C@H](Cc1ccccc1)N=O: 286.6
- COc1ccc([C@H]2C[N@]2S)cc1: 269.2
- C/C(=C\c1ccncc1)[S@](C)=O: 195.8
- C[S@](=O)/C=C/c1ccc(N)cc1: 171.8
- Nc1ccc(/C=C\OCS)cc1: 150.4
- C=CCN(C=O)Cc1cccs1: 145.5
- CC(=O)Nc1ccc(C2CC2)s1: 130.4
- NCC(=S)OCc1ccccc1: 125.1
- CC[C@H]1NC(=O)[C@@H]1c1cccs1: 101.1
- CSCNC(=O)c1ccccc1: 33.4
- O=C(CS)NCc1ccccc1: 29.9
- NC(=O)CCc1cccc(S)c1: 0.0

### C5H7F (±0.7 kJ/mol)

- C=C[C@H]1C[C@H]1F: 0.4
- C=C[C@H]1C[C@@H]1F: 0.0

### C9H5N7S (±1.1 kJ/mol)

- c1cc2ccc(/N=N\c3nnns3)nc2cn1: 24.6
- c1cc2ccc(/N=N/c3nnns3)nc2cn1: 0.0